## Enthalpies of isomers, calculated (gas phase, 298.15 K)

### C7H10N2OS (±0.5 kcal/mol)

isomer: ΔH relative to the lowest isomer listed (kcal/mol)
CSc1ccnc(CCO)n1: 0.9
N#C[C@@H]1CO[C@@H]2N[C@@H](S)[C@@H]2C1: 30.8
CCN(C(C)=O)c1cnsc1: 1.0
C[S@@](=O)c1cc(C2CC2)[nH]n1: 51.1
CN(C)c1ccc(C(N)=O)s1: 0.0

### C13H16O2 (±0.2 kcal/mol)

C=C[C@@H](OC/C=C/C1CC1)c1ccco1: 0.0
C=C[C@@H](OC/C=C\C1CC1)c1ccco1: 2.3

### C7H12OS (±0.19 kcal/mol)

C[S@@](=O)[C@H]1C=CCCC1: 0.0
C[S@@](=O)[C@@H]1C=CCCC1: 1.0

### C4H8BrNO (±0.3 kcal/mol)

NC[C@@H](Br)[C@@H]1CO1: 46.2
CC(=O)C[C@@H](N)Br: 11.6
CC[C@@H](Br)C(N)=O: 0.5
CO/C(C)=N/CBr: 28.6
OCC/C=N/CBr: 33.7
OCC/N=C/CBr: 34.5
C/N=C(\CBr)OC: 34.0
NC(=O)CCCBr: 0.0
COC/N=C/CBr: 43.5
CC(=O)N[C@@H](C)Br: 2.0
CC(=O)NCCBr: 4.1
C/N=C(/Br)CCO: 34.5

### C4H8OSi (±0.16 kcal/mol)

C=C[C@@H]1O[C@@H]1[SiH3]: 1.2
C=C[C@@H]1O[C@H]1[SiH3]: 0.0

### C5H5F3O5 (±0.6 kcal/mol)

O=C(O)COC(=O)[C@@H](O)C(F)(F)F: 4.1
O=C(O)CC(=O)OCOC(F)(F)F: 0.0